## Calculated isomers (gas phase, 298.15 K, from a machine-learned potential, ±2 kJ/mol)

### C14H19Cl

{"isomer": "Cc1ccc([C@H]2CC[C@H](CCl)CC2)cc1", "enthalpy_above_the_lowest_of_these_kj_per_mol": 0.0}
{"isomer": "ClC[C@H]1CC[C@H](Cc2ccccc2)CC1", "enthalpy_above_the_lowest_of_these_kj_per_mol": 5.8}
{"isomer": "CC(C)(C)[C@@H]1CC[C@H]1c1ccc(Cl)cc1", "enthalpy_above_the_lowest_of_these_kj_per_mol": 89.3}
{"isomer": "Cc1ccc(CC[C@@H](Cl)C2CCC2)cc1", "enthalpy_above_the_lowest_of_these_kj_per_mol": 89.9}
{"isomer": "Cc1ccc([C@@H](Cl)CCC2CCC2)cc1", "enthalpy_above_the_lowest_of_these_kj_per_mol": 102.8}

### C8H17NO2

{"isomer": "C=C(C)C[C@@H](O)[C@@H](O)N(C)C", "enthalpy_above_the_lowest_of_these_kj_per_mol": 0.0}
{"isomer": "C=C(C)CC(CN)(OC)OC", "enthalpy_above_the_lowest_of_these_kj_per_mol": 39.2}
{"isomer": "CN(C)C[C@@H](O)[C@H](O)C1CC1", "enthalpy_above_the_lowest_of_these_kj_per_mol": 45.9}
{"isomer": "C=CCCC(CN)(OC)OC", "enthalpy_above_the_lowest_of_these_kj_per_mol": 51.1}
{"isomer": "COC(CN)(CC1CC1)OC", "enthalpy_above_the_lowest_of_these_kj_per_mol": 82.1}